## Vibrations, computed (isolated molecules, harmonic)

### CS[C@H]1CNCN1, C4H10N2S

Harmonic vibrations (cm^-1): 77, 108, 169, 183, 282, 330, 431, 634, 697, 743, 769, 816, 872, 919, 941, 978, 979, 981, 1039, 1083, 1095, 1110, 1205, 1249, 1314, 1331, 1341, 1351, 1372, 1448, 1472, 1473, 1496, 1504, 1515, 3042, 3055, 3070, 3073, 3123, 3132, 3141, 3152, 3503, 3506
Zero-point energy: 93.1 kcal/mol
Entropy at 298.15 K (vibrations below 60 cm^-1 counted as 60): 361.9 J/(mol K)
Rotational constants (GHz): 4.713, 1.482, 1.287

### O=C(O)c1cccc(C(=O)OC[N+](=O)[O-])c1, C9H7NO6

Harmonic vibrations (cm^-1): 25, 37, 48, 58, 100, 109, 143, 186, 223, 310, 331, 356, 367, 421, 436, 462, 524, 562, 576, 602, 642, 682, 688, 718, 746, 783, 798, 846, 880, 919, 953, 980, 1018, 1020, 1059, 1098, 1111, 1131, 1178, 1183, 1206, 1294, 1306, 1327, 1349, 1386, 1400, 1414, 1464, 1474, 1525, 1641, 1642, 1653, 1802, 1808, 3124, 3200, 3205, 3212, 3220, 3242, 3777
Zero-point energy: 101.5 kcal/mol
Entropy at 298.15 K (vibrations below 60 cm^-1 counted as 60): 499.7 J/(mol K)
Rotational constants (GHz): 1.072, 0.264, 0.225

### Fc1ccc(CP)cc1, C7H8FP

Harmonic vibrations (cm^-1): 41, 83, 176, 197, 312, 365, 420, 424, 463, 531, 642, 649, 664, 727, 772, 828, 836, 854, 894, 955, 971, 973, 1035, 1109, 1116, 1175, 1176, 1224, 1264, 1269, 1317, 1336, 1449, 1468, 1552, 1643, 1659, 2406, 2413, 3051, 3102, 3177, 3178, 3215, 3215
Zero-point energy: 80.5 kcal/mol
Entropy at 298.15 K (vibrations below 60 cm^-1 counted as 60): 384.8 J/(mol K)
Rotational constants (GHz): 3.854, 0.660, 0.618